## Isomers, calculated (gas phase, 298.15 K)

### C4H13FSi2 (±0.014 eV)

| isomer | ΔH relative to the lowest isomer listed (eV) |
| --- | --- |
| C[Si](C)(C)C[SiH2]F | 0.000 |
| C[Si](C)(C)[SiH2]CF | 2.806 |

### C3H6ClNO (±0.007 eV)

| isomer | ΔH relative to the lowest isomer listed (eV) |
| --- | --- |
| O[C@@H]1CN[C@@H]1Cl | 0.000 |
| O[C@@H]1CN[C@H]1Cl | 0.120 |

### C6H10OS (±0.016 eV)

| isomer | ΔH relative to the lowest isomer listed (eV) |
| --- | --- |
| C=C(C)C[C@@H](S)C=O | 0.000 |
| C=CC[C@@H](C=O)CS | 0.116 |
| C#CCC[C@@H](S)CO | 1.030 |
| C#C[C@@H](CO)CSC | 1.187 |

### C9H11NO3 (±0.01 eV)

| isomer | ΔH relative to the lowest isomer listed (eV) |
| --- | --- |
| C#C[C@@]12CCC[C@@H]1OCN2C(=O)O | 0.000 |
| C#C[C@@]12CCC[C@H]1OCN2C(=O)O | 0.645 |